Computed proton affinities (isolated molecules, 298.15 K, machine-learned potential, ±2 kJ/mol)

Fc1ccncn1:

| ion formed | atom | proton affinity (kJ/mol) |
| --- | --- | --- |
| Fc1cc[nH+]cn1 | N | 868 |
| Fc1ccnc[nH+]1 | N | 841 |

N#CCc1ccnc(CC(=O)O)n1:

| ion formed | atom | proton affinity (kJ/mol) |
| --- | --- | --- |
| N#CCc1cc[nH+]c(CC(=O)O)n1 | N | 918 |
| N#CCc1ccnc(CC(=O)O)[nH+]1 | N | 909 |
| [NH+]#CCc1ccnc(CC(=O)O)n1 | N | 811 |

N#CCc1ncccn1:

| ion formed | atom | proton affinity (kJ/mol) |
| --- | --- | --- |
| N#CCc1nccc[nH+]1 | N | 883 |
| [NH+]#CCc1ncccn1 | N | 805 |

N#Cc1ccc(-c2ccnc(C(F)F)n2)cc1:

| ion formed | atom | proton affinity (kJ/mol) |
| --- | --- | --- |
| N#Cc1ccc(-c2cc[nH+]c(C(F)F)n2)cc1 | N | 884 |
| N#Cc1ccc(-c2ccnc(C(F)F)[nH+]2)cc1 | N | 876 |
| [NH+]#Cc1ccc(-c2ccnc(C(F)F)n2)cc1 | N | 807 |